**Isomers, computed (isolated molecules, 298.15 K)**

C10H9ClFN (±0.6 kcal/mol):

| isomer | enthalpy above the lowest of these (kcal/mol) |
| --- | --- |
| FC/N=C/C=C/c1ccc(Cl)cc1 | 16.6 |
| FC/C=C\C=N\c1ccc(Cl)cc1 | 23.8 |
| N#CCC[C@@H](Cl)c1ccc(F)cc1 | 0.0 |

C15H26O3S (±0.3 kcal/mol):

| isomer | enthalpy above the lowest of these (kcal/mol) |
| --- | --- |
| C=C[C@@H]1CC[C@@H]2[C@H](S)[C@H](OCC)CO[C@@H]2C[C@@H]1CO | 4.9 |
| C=C[C@@H]1CC[C@@H]2[C@@H](S)[C@H](OCC)CO[C@@H]2C[C@@H]1CO | 2.9 |
| C=C[C@@H]1CC[C@@H]2[C@@H](S)[C@@H](OCC)CO[C@@H]2C[C@H]1CO | 0.5 |
| C=C[C@@H]1CC[C@@H]2[C@H](S)[C@H](OCC)CO[C@H]2C[C@H]1CO | 0.0 |

C6H7NO2 (±0.19 kcal/mol):

| isomer | enthalpy above the lowest of these (kcal/mol) |
| --- | --- |
| N#C/C=C/[C@@H](O)[C@H]1CO1 | 0.8 |
| N#C/C=C\[C@@H](O)[C@H]1CO1 | 1.0 |
| N#C/C=C\[C@@H](O)[C@@H]1CO1 | 0.6 |
| N#C/C=C/[C@@H](O)[C@@H]1CO1 | 0.0 |

C3H5BrN2O (±0.3 kcal/mol):

| isomer | enthalpy above the lowest of these (kcal/mol) |
| --- | --- |
| N#C[C@@](O)(Br)CN | 18.3 |
| N#C[C@@](N)(Br)CO | 19.5 |
| N=C(CBr)C(N)=O | 0.0 |

C5H11NO2 (±0.18 kcal/mol):

| isomer | enthalpy above the lowest of these (kcal/mol) |
| --- | --- |
| CC(C)C/C(O)=N\O | 4.1 |
| CC(C)C/C(O)=N/O | 0.0 |

C17H26N2O2 (±0.3 kcal/mol):

| isomer | enthalpy above the lowest of these (kcal/mol) |
| --- | --- |
| c1ccc(NC[C@@H]2OCCCC[C@H]3CCCCO[C@H]32)nc1 | 0.3 |
| c1ccc(NC[C@@H]2OCCCC[C@H]3CCCCO[C@@H]32)nc1 | 0.0 |
| c1ccc(NC[C@@H]2OCCCC[C@@H]3CCCCO[C@@H]32)nc1 | 0.9 |
| c1ccc(NC[C@@H]2OCCCC[C@@H]3CCCCO[C@H]32)nc1 | 0.5 |

C7H15NO2 (±0.2 kcal/mol):

| isomer | enthalpy above the lowest of these (kcal/mol) |
| --- | --- |
| NC[C@@H]1CCC[C@H](CO)O1 | 0.0 |
| NC[C@@H]1CCC[C@@H](CO)O1 | 2.3 |

C9H7F3O3 (±0.2 kcal/mol):

| isomer | enthalpy above the lowest of these (kcal/mol) |
| --- | --- |
| O=C(/C=C/OC(F)(F)F)Cc1ccco1 | 0.0 |
| O=C(/C=C\OC(F)(F)F)Cc1ccco1 | 2.0 |